Calculated bond dissociation enthalpy by substituent (gas phase, 298.15 K, machine-learned potential, ±0.5 kcal/mol)

| substituent | molecule | product | bond dissociation enthalpy (kcal/mol) |
| --- | --- | --- | --- |
| bromo | O=Cc1cc(Br)[nH]n1 | O=CC1=N[N]C(Br)=C1 + [H] | 106.3 |
| phenyl | O=Cc1cc(-c2ccccc2)[nH]n1 | O=CC1=N[N]C(c2ccccc2)=C1 + [H] | 101.8 |
| hydroxymethyl | O=Cc1cc(CO)[nH]n1 | O=CC1=N[N]C(CO)=C1 + [H] | 111.2 |
| carboxy | O=Cc1cc(C(=O)O)[nH]n1 | O=CC1=N[N]C(C(=O)O)=C1 + [H] | 115.3 |
| aminomethyl | NCc1cc(C=O)n[nH]1 | NCC1=CC(C=O)=N[N]1 + [H] | 108.9 |
| benzyl | O=Cc1cc(Cc2ccccc2)[nH]n1 | O=CC1=N[N]C(Cc2ccccc2)=C1 + [H] | 108.1 |
| ethyl | CCc1cc(C=O)n[nH]1 | CCC1=CC(C=O)=N[N]1 + [H] | 107.0 |
| methylthio | CSc1cc(C=O)n[nH]1 | CSC1=CC(C=O)=N[N]1 + [H] | 98.2 |

| substituent | molecule | product | bond dissociation enthalpy (kcal/mol) |
| --- | --- | --- | --- |
| tert-butyl | CC(C)(C)CC(C=O)Oc1ccccc1 | CC(C)(C)C[CH]Oc1ccccc1 + [CH]=O | 77.7 |
| cyano | N#CCC(C=O)Oc1ccccc1 | N#CC[CH]Oc1ccccc1 + [CH]=O | 77.7 |
| ethyl | CCCC(C=O)Oc1ccccc1 | CCC[CH]Oc1ccccc1 + [CH]=O | 79.2 |
| isopropyl | CC(C)CC(C=O)Oc1ccccc1 | CC(C)C[CH]Oc1ccccc1 + [CH]=O | 79.0 |
| H | CC(C=O)Oc1ccccc1 | C[CH]Oc1ccccc1 + [CH]=O | 78.7 |
| methyl | CCC(C=O)Oc1ccccc1 | CC[CH]Oc1ccccc1 + [CH]=O | 79.3 |

| substituent | molecule | product | bond dissociation enthalpy (kcal/mol) |
| --- | --- | --- | --- |
| formyl | C#CCC=C=CC=O | C#CCC=C=[C]C=O + [H] | 92.4 |
| 4-methoxyphenyl | C#CCC=C=Cc1ccc(OC)cc1 | C#CCC=C=[C]c1ccc(OC)cc1 + [H] | 86.0 |
| phenoxy | C#CCC=C=COc1ccccc1 | C#CCC=C=[C]Oc1ccccc1 + [H] | 95.5 |
| difluoromethyl | C#CCC=C=CC(F)F | C#CCC=C=[C]C(F)F + [H] | 94.1 |
| methyl | C#CCC=C=CC | C#CCC=C=[C]C + [H] | 87.3 |
| H | C#CCC=C=C | [CH]=C=CCC#C + [H] | 90.2 |
| cyano | C#CCC=C=CC#N | C#CCC=C=[C]C#N + [H] | 87.3 |